Bond strengths (calculated, isolated molecules, 298.15 K, some bonds left out, from a machine-learned potential, ±0.5 kcal/mol):

**C#CCC(C(=O)O)C(=O)O**

bond: radicals formed | bond dissociation enthalpy (kcal/mol)
- C-C: C#C[CH2] + O=C(O)[CH]C(=O)O | 70.0
- C-C: C#CC[CH]C(=O)O + O=[C]O | 83.1
- C-H: C#CC[C](C(=O)O)C(=O)O + [H] | 90.3
- C-H: C#C[CH]C(C(=O)O)C(=O)O + [H] | 90.6
- C-O: C#CCC([C]=O)C(=O)O + [OH] | 109.2
- O-H: C#CCC(C([O])=O)C(=O)O + [H] | 110.8
- C-C: [C]#C + [CH2]C(C(=O)O)C(=O)O | 125.1
- C-H: [C]#CCC(C(=O)O)C(=O)O + [H] | 133.6

**C=C(C)C(C(=O)O)C(=O)O**

- C-C: C=C(C)[CH]C(=O)O + O=[C]O | 70.9
- C-H: C=C(C)[C](C(=O)O)C(=O)O + [H] | 87.1
- C-H: [CH2]C(=C)C(C(=O)O)C(=O)O + [H] | 89.0
- C-C: C=[C]C + O=C(O)[CH]C(=O)O | 89.1
- C-C: C=[C]C(C(=O)O)C(=O)O + [CH3] | 101.9
- C-O: C=C(C)C([C]=O)C(=O)O + [OH] | 108.9
- O-H: C=C(C)C(C([O])=O)C(=O)O + [H] | 110.5
- C-H: [CH]=C(C)C(C(=O)O)C(=O)O + [H] | 112.6

**C=CC(C(=O)O)C(=O)O**

- C-C: C=C[CH]C(=O)O + O=[C]O | 68.8
- C-H: C=C[C](C(=O)O)C(=O)O + [H] | 81.7
- C-C: [CH]=C + O=C(O)[CH]C(=O)O | 90.8
- C-O: C=CC([C]=O)C(=O)O + [OH] | 108.6
- C-H: C=[C]C(C(=O)O)C(=O)O + [H] | 110.1
- O-H: C=CC(C([O])=O)C(=O)O + [H] | 110.3
- C-H: [CH]=CC(C(=O)O)C(=O)O + [H] | 111.4

**CC(=O)NC(C(=O)O)C(=O)O**

- C-C: CC(=O)N[CH]C(=O)O + O=[C]O | 75.8
- C-H: CC(=O)N[C](C(=O)O)C(=O)O + [H] | 81.0
- C-N: CC([NH])=O + O=C(O)[CH]C(=O)O | 91.0
- C-C: [CH3] + O=[C]NC(C(=O)O)C(=O)O | 94.6
- C-N: C[C]=O + [NH]C(C(=O)O)C(=O)O | 98.0
- C-H: [CH2]C(=O)NC(C(=O)O)C(=O)O + [H] | 98.6
- C-O: CC(=O)NC([C]=O)C(=O)O + [OH] | 113.2
- N-H: CC(=O)[N]C(C(=O)O)C(=O)O + [H] | 113.9
- O-H: CC(=O)NC(C([O])=O)C(=O)O + [H] | 114.8

**CC(C)(C)C(C(=O)O)C(=O)O**

- C-C: C[C](C)C + O=C(O)[CH]C(=O)O | 78.3
- C-C: CC(C)(C)[CH]C(=O)O + O=[C]O | 82.9
- C-C: [CH3] + C[C](C)C(C(=O)O)C(=O)O | 86.1
- C-H: CC(C)(C)[C](C(=O)O)C(=O)O + [H] | 94.4
- C-H: [CH2]C(C)(C)C(C(=O)O)C(=O)O + [H] | 102.8
- C-O: CC(C)(C)C([C]=O)C(=O)O + [OH] | 108.6
- O-H: CC(C)(C)C(C([O])=O)C(=O)O + [H] | 110.8

**CN(C)C(C(=O)O)C(=O)O**

- C-C: CN(C)[CH]C(=O)O + O=[C]O | 72.5
- C-N: C[N]C + O=C(O)[CH]C(=O)O | 73.4
- C-N: [CH3] + C[N]C(C(=O)O)C(=O)O | 79.8
- C-H: CN(C)[C](C(=O)O)C(=O)O + [H] | 84.7
- C-H: [CH2]N(C)C(C(=O)O)C(=O)O + [H] | 96.6
- C-O: CN(C)C([C]=O)C(=O)O + [OH] | 111.8

**COC(=O)C(C(=O)O)C(=O)O**

- C-C: COC(=O)[CH]C(=O)O + O=[C]O | 80.7
- C-C: CO[C]=O + O=C(O)[CH]C(=O)O | 82.5
- C-O: [CH3] + [O]C(=O)C(C(=O)O)C(=O)O | 92.0
- C-H: COC(=O)[C](C(=O)O)C(=O)O + [H] | 92.2
- C-H: [CH2]OC(=O)C(C(=O)O)C(=O)O + [H] | 101.2
- C-O: C[O] + O=[C]C(C(=O)O)C(=O)O | 103.3
- C-O: COC(=O)C([C]=O)C(=O)O + [OH] | 111.0
- O-H: COC(=O)C(C([O])=O)C(=O)O + [H] | 113.6

**COCC(C(=O)O)C(=O)O**

- C-C: [CH2]OC + O=C(O)[CH]C(=O)O | 80.3
- C-C: COC[CH]C(=O)O + O=[C]O | 85.3
- C-O: [CH3] + [O]CC(C(=O)O)C(=O)O | 86.3
- C-O: C[O] + [CH2]C(C(=O)O)C(=O)O | 88.2
- C-H: COC[C](C(=O)O)C(=O)O + [H] | 90.5
- C-H: CO[CH]C(C(=O)O)C(=O)O + [H] | 96.9
- C-H: [CH2]OCC(C(=O)O)C(=O)O + [H] | 98.7
- O-H: COCC(C([O])=O)C(=O)O + [H] | 112.3
- C-O: COCC([C]=O)C(=O)O + [OH] | 112.8